Computed bond dissociation enthalpy by substituent (isolated molecules, 298.15 K, ±0.4 kcal/mol)

substituent,molecule,product,bond dissociation enthalpy (kcal/mol)
hydroxy,CC(=O)CCCO,[CH2]C(C)=O + [CH2]CO,85.8
amino,CC(=O)CCCN,[CH2]C(C)=O + [CH2]CN,85.6
methyl,CCCCC(C)=O,[CH2]CC + [CH2]C(C)=O,83.9
acetyl,CC(=O)CCCC(C)=O,[CH2]C(C)=O + [CH2]CC(C)=O,85.0
isopropyl,CC(=O)CCCC(C)C,[CH2]C(C)=O + [CH2]CC(C)C,83.8
cyano,CC(=O)CCCC#N,[CH2]C(C)=O + [CH2]CC#N,86.7
mercapto,CC(=O)CCCS,[CH2]C(C)=O + [CH2]CS,84.0
methylsulfonyl,CC(=O)CCCS(C)(=O)=O,[CH2]C(C)=O + [CH2]CS(C)(=O)=O,85.7
cyclopropyl,CC(=O)CCCC1CC1,[CH2]C(C)=O + [CH2]CC1CC1,84.2
benzyl,CC(=O)CCCCc1ccccc1,[CH2]C(C)=O + [CH2]CCc1ccccc1,84.5
fluoro,CC(=O)CCCF,[CH2]C(C)=O + [CH2]CF,85.8
acetamido,CC(=O)CCCNC(C)=O,[CH2]C(C)=O + [CH2]CNC(C)=O,87.2

substituent,molecule,product,bond dissociation enthalpy (kcal/mol)
formyl,O=CCC#CCF,O=C[CH]C#CCF + [H],82.9
mercapto,FCC#CCS,FCC#C[CH]S + [H],83.1
methoxycarbonyl,COC(=O)CC#CCF,COC(=O)[CH]C#CCF + [H],85.4
amino,NCC#CCF,N[CH]C#CCF + [H],80.6
phenyl,FCC#CCc1ccccc1,FCC#C[CH]c1ccccc1 + [H],78.8
acetamido,CC(=O)NCC#CCF,CC(=O)N[CH]C#CCF + [H],81.6
acetoxy,CC(=O)OCC#CCF,CC(=O)O[CH]C#CCF + [H],87.1
trifluoromethyl,FCC#CCC(F)(F)F,FCC#C[CH]C(F)(F)F + [H],92.2
isopropyl,CC(C)CC#CCF,CC(C)[CH]C#CCF + [H],89.4
hydroxy,OCC#CCF,O[CH]C#CCF + [H],83.1
methoxy,COCC#CCF,CO[CH]C#CCF + [H],83.2
chloro,FCC#CCCl,FCC#C[CH]Cl + [H],86.7

substituent,molecule,product,bond dissociation enthalpy (kcal/mol)
H,C=C(C)CC(C)OC(C)=O,C=C(C)[CH]C(C)OC(C)=O + [H],89.2
4-cyanophenyl,C=C(C)CC(C)OC(=O)Cc1ccc(C#N)cc1,C=C(C)[CH]C(C)OC(=O)Cc1ccc(C#N)cc1 + [H],89.3
fluoromethyl,C=C(C)CC(C)OC(=O)CCF,C=C(C)[CH]C(C)OC(=O)CCF + [H],88.4
difluoromethyl,C=C(C)CC(C)OC(=O)CC(F)F,C=C(C)[CH]C(C)OC(=O)CC(F)F + [H],89.1
cyclobutyl,C=C(C)CC(C)OC(=O)CC1CCC1,C=C(C)[CH]C(C)OC(=O)CC1CCC1 + [H],89.3
bromo,C=C(C)CC(C)OC(=O)CBr,C=C(C)[CH]C(C)OC(=O)CBr + [H],88.5
4-chlorophenyl,C=C(C)CC(C)OC(=O)Cc1ccc(Cl)cc1,C=C(C)[CH]C(C)OC(=O)Cc1ccc(Cl)cc1 + [H],90.1
propargyl,C#CCCC(=O)OC(C)CC(=C)C,C#CCCC(=O)OC(C)[CH]C(=C)C + [H],88.4